Computed positions (Å) and forces (kJ/mol/Å, ±0.9), a distorted molecule. Atoms in the order of the SMILES, hydrogens last

CC(=O)CC(=O)/N=C/Cl

Energy above the relaxed shape: 78.9 kJ/mol

atom  x (Å)   y (Å)   z (Å)   Fx (kJ/mol/Å)  Fy (kJ/mol/Å)  Fz (kJ/mol/Å)
C1    1.329   2.058   -0.162  7.2            -252.7         71.0
C2    0.358   0.933   0.282   305.2          -87.9          -111.5
O3    -0.744  1.121   0.674   -147.5         33.6           54.0
C4    0.961   -0.527  0.169   -303.6         87.3           -336.9
C5    -0.135  -1.506  0.552   42.3           385.0          -785.1
O6    -0.177  -2.098  1.497   -36.9          -440.8         762.4
N7    -1.058  -1.740  -0.554  -57.7          56.4           52.8
C8    -2.256  -1.370  -0.332  137.8          0.1            33.0
Cl9   -3.424  -1.604  -1.547  -49.9          1.5            -9.0
H10   2.289   1.943   0.386   -74.3          46.1           -16.1
H11   0.778   2.929   -0.035  -30.4          181.2          40.8
H12   1.551   1.908   -1.200  9.9            -8.0           -61.5
H13   1.269   -0.741  -0.925  -40.2          49.5           167.7
H14   1.749   -0.634  0.789   255.5          -26.4          193.4
H15   -2.569  -0.865  0.595   -17.4          -25.0          -55.0